Computed positions (Å) and forces (eV/Å, ±0.009), a distorted molecule. Atoms in the order of the SMILES, hydrogens last

CC(=O)C[C@H]1C(=O)OC[C@H]1P(C)C:

Energy above the relaxed shape: 0.593 eV

28
positions, forces
C -1.877 -0.215 2.819 1.175 0.936 0.443
C -1.744 -0.424 1.383 2.433 -1.232 -2.070
O -2.344 0.160 0.517 -0.724 0.337 0.142
C -0.627 -1.467 0.916 -3.380 0.550 -0.179
C -0.291 -1.395 -0.562 -0.563 0.960 0.269
C -1.527 -1.573 -1.466 -0.229 -2.234 0.856
O -2.221 -2.584 -1.435 0.838 2.252 -0.537
O -1.619 -0.542 -2.328 -1.202 -1.669 -0.075
C -0.773 0.470 -1.931 1.108 3.403 -1.112
C 0.366 -0.114 -1.102 -0.148 0.025 0.241
P 1.050 1.067 0.162 -0.320 -0.633 0.393
C 1.564 2.413 -0.940 0.928 0.673 0.352
C 2.671 0.215 0.435 0.074 0.565 1.189
H -0.962 0.287 3.201 -0.457 -0.171 -0.389
H -2.708 0.410 2.987 -1.024 0.662 0.474
H -1.934 -1.124 3.349 -0.268 -1.125 0.574
H 0.193 -1.373 1.546 1.647 0.106 1.044
H -1.119 -2.425 1.127 0.304 -0.121 -0.099
H 0.339 -2.224 -0.749 0.605 -0.942 -0.358
H -0.416 1.006 -2.876 -0.272 -0.882 1.154
H -1.344 1.254 -1.380 0.270 -0.709 -0.103
H 1.199 -0.411 -1.739 -0.030 0.069 -0.236
H 2.227 3.138 -0.408 -0.705 -0.481 -0.186
H 2.169 2.019 -1.736 0.246 -0.216 -0.626
H 0.721 2.945 -1.364 -0.163 0.084 0.068
H 3.276 0.905 1.088 -0.427 -0.789 -0.572
H 2.523 -0.746 0.981 0.125 0.730 -0.452
H 3.202 0.055 -0.494 0.155 -0.148 -0.205